Conformers (computed, gas phase, atoms numbered as in the SMILES, hydrogens last, machine-learned potential, ±0.004 eV)

**Nc1ccc(C/C(O)=C\C(=O)O)cc1**

| conformer | shape | energy above the lowest (eV) |
| --- | --- | --- |
| 1 | H15-N1-C2-C3 -157°; C4-C5-C6-C7 -78°; C5-C6-C7-O8 -37°; C6-C7-O8-H21 12°; C7-C9-C10-O11 1° | 0.000 |
| 2 | H15-N1-C2-C3 156°; C4-C5-C6-C7 -83°; C5-C6-C7-O8 79°; C6-C7-O8-H21 -176°; C7-C9-C10-O11 5° | 0.018 |
| 3 | H15-N1-C2-C3 -27°; C4-C5-C6-C7 101°; C5-C6-C7-O8 83°; C6-C7-O8-H21 -176°; C7-C9-C10-O11 2° | 0.020 |

**C/C([SiH3])=C/C(N)=O**

| conformer | shape | energy above the lowest (eV) |
| --- | --- | --- |
| 1 | C2-C4-C5-N6 180°; C4-C5-N6-H15 -180° | 0.000 |
| 2 | C2-C4-C5-N6 40°; C4-C5-N6-H15 26° | 0.227 |

**COC(=O)OC(=O)c1cc(P(C)C)c[nH]1**

| conformer | shape | energy above the lowest (eV) |
| --- | --- | --- |
| 1 | C1-O2-C3-O4 -1°; O2-C3-O5-C6 149°; C3-O5-C6-O7 -30°; O5-C6-C8-C9 -4°; C9-C10-P11-C12 -48° | 0.000 |
| 2 | C1-O2-C3-O4 4°; O2-C3-O5-C6 81°; C3-O5-C6-O7 2°; O5-C6-C8-C9 1°; C9-C10-P11-C12 -83° | 0.046 |
| 3 | C1-O2-C3-O4 6°; O2-C3-O5-C6 76°; C3-O5-C6-O7 4°; O5-C6-C8-C9 180°; C9-C10-P11-C12 -53° | 0.047 |
| 4 | C1-O2-C3-O4 -1°; O2-C3-O5-C6 147°; C3-O5-C6-O7 -26°; O5-C6-C8-C9 -3°; C9-C10-P11-C12 -105° | 0.049 |
| 5 | C1-O2-C3-O4 -1°; O2-C3-O5-C6 148°; C3-O5-C6-O7 -28°; O5-C6-C8-C9 -4°; C9-C10-P11-C12 114° | 0.049 |

**CC(C)(C)[C@@H]1C[C@@H]1O**

| conformer | shape | energy above the lowest (eV) |
| --- | --- | --- |
| 1 | C1-C2-C5-C6 143°; C6-C7-O8-H22 75° | 0.000 |
| 2 | C1-C2-C5-C6 22°; C6-C7-O8-H22 -152° | 0.018 |

**CNc1cc2ccc(CCN3CCCC[C@@H]3CN)cc2[nH]1**

| conformer | shape | energy above the lowest (eV) |
| --- | --- | --- |
| 1 | C1-N2-C3-C4 7°; C7-C8-C9-C10 120°; C8-C9-C10-N11 -53°; C9-C10-N11-C12 -69°; C15-C16-C17-N18 179°; C10 on N11 axial; C17 on C16 equatorial | 0.000 |
| 2 | C1-N2-C3-C4 -121°; C7-C8-C9-C10 -85°; C8-C9-C10-N11 -66°; C9-C10-N11-C12 -84°; C15-C16-C17-N18 173°; C10 on N11 axial; C17 on C16 equatorial | 0.025 |
| 3 | C1-N2-C3-C4 122°; C7-C8-C9-C10 82°; C8-C9-C10-N11 -173°; C9-C10-N11-C12 -70°; C15-C16-C17-N18 177°; C10 on N11 axial; C17 on C16 equatorial | 0.104 |
| 4 | C1-N2-C3-C4 117°; C7-C8-C9-C10 175°; C8-C9-C10-N11 177°; C9-C10-N11-C12 72°; C15-C16-C17-N18 -72°; C10 on N11 equatorial; C17 on C16 equatorial | 0.117 |
| 5 | C1-N2-C3-C4 -7°; C7-C8-C9-C10 94°; C8-C9-C10-N11 173°; C9-C10-N11-C12 65°; C15-C16-C17-N18 178° | 0.182 |

**CC(=O)N(c1nn[nH]n1)C(F)(F)F**

| conformer | shape | energy above the lowest (eV) |
| --- | --- | --- |
| 1 | C1-C2-N4-C5 0°; C2-N4-C5-N6 83°; C2-N4-C10-F11 62° | 0.000 |
| 2 | C1-C2-N4-C5 175°; C2-N4-C5-N6 -89°; C2-N4-C10-F11 64° | 0.007 |
| 3 | C1-C2-N4-C5 -179°; C2-N4-C5-N6 -91°; C2-N4-C10-F11 176° | 0.011 |